# Calculated bond dissociation enthalpy by substituent (isolated molecules, 298.15 K, machine-learned potential, ±0.019 eV)

| substituent | molecule | product | bond dissociation enthalpy (eV) |
| --- | --- | --- | --- |
| formyl | CC(C)(Cl)CC=O | CC(C)(Cl)[CH]C=O + [H] | 4.028 |
| benzyl | CC(C)(Cl)CCc1ccccc1 | CC(C)(Cl)[CH]Cc1ccccc1 + [H] | 4.263 |
| fluoro | CC(C)(Cl)CF | CC(C)(Cl)[CH]F + [H] | 4.323 |
| acetoxy | CC(=O)OCC(C)(C)Cl | CC(=O)O[CH]C(C)(C)Cl + [H] | 4.205 |
| phenyl | CC(C)(Cl)Cc1ccccc1 | CC(C)(Cl)[CH]c1ccccc1 + [H] | 3.942 |
| ethynyl | C#CCC(C)(C)Cl | C#C[CH]C(C)(C)Cl + [H] | 3.907 |
| nitro | CC(C)(Cl)C[N+](=O)[O-] | CC(C)(Cl)[CH][N+](=O)[O-] + [H] | 4.315 |
| hydroxymethyl | CC(C)(Cl)CCO | CC(C)(Cl)[CH]CO + [H] | 4.260 |
| methylthio | CSCC(C)(C)Cl | CS[CH]C(C)(C)Cl + [H] | 3.980 |
| chloro | CC(C)(Cl)CCl | CC(C)(Cl)[CH]Cl + [H] | 4.248 |
| cyano | CC(C)(Cl)CC#N | CC(C)(Cl)[CH]C#N + [H] | 4.090 |
| methyl | CCC(C)(C)Cl | C[CH]C(C)(C)Cl + [H] | 4.244 |